**Reaction enthalpies from bond strengths, calculated (gas phase, 298.15 K, bond dissociation enthalpies in kJ/mol, machine-learned potential, ±2 kJ/mol)**

NC1CCCCO1 + methane, C -> methylamine, CN + C1CCOCC1: ΔH 61.4 kJ/mol
  broken: N-C in NC1CCCCO1 377.4, C-H in methane, C 438.0
  formed: N-C in methylamine, CN 352.4, C-H in C1CCOCC1 401.6

NCC1CCCC(CO)O1 + hydrogen peroxide, OO -> hydroxylamine, NO + OCC1CCCC(CO)O1: ΔH -93.0 kJ/mol
  broken: N-C in NCC1CCCC(CO)O1 364.4, O-O in hydrogen peroxide, OO 209.5
  formed: N-O in hydroxylamine, NO 265.9, C-O in OCC1CCCC(CO)O1 401.0